Reaction enthalpies from bond strengths (calculated, isolated molecules, 298.15 K, bond dissociation enthalpies in kJ/mol, from a machine-learned potential, ±2 kJ/mol)

NC1COC(c2ccccc2)C1 + chloromethane (CCl) → methane (C) + NC1COC(c2ccccc2Cl)C1: ΔH -25.4 kJ/mol
  broken: H-C in NC1COC(c2ccccc2)C1 470.8, C-Cl in chloromethane (CCl) 349.7
  formed: H-C in methane (C) 438.0, C-Cl in NC1COC(c2ccccc2Cl)C1 407.9

CS(=O)(=O)c1ncc(C=O)cn1 + chloromethane (CCl) → methane (C) + O=Cc1cnc(S(=O)(=O)CCl)nc1: ΔH 7.4 kJ/mol
  broken: H-C in CS(=O)(=O)c1ncc(C=O)cn1 439.7, C-Cl in chloromethane (CCl) 349.7
  formed: H-C in methane (C) 438.0, C-Cl in O=Cc1cnc(S(=O)(=O)CCl)nc1 344.0

OB(O)C1CCSCC1 + chlorine (ClCl) → hydrogen chloride (Cl) + OB(O)C1CCSC(Cl)C1: ΔH -125.8 kJ/mol
  broken: H-C in OB(O)C1CCSCC1 390.0, Cl-Cl in chlorine (ClCl) 242.0
  formed: H-Cl in hydrogen chloride (Cl) 431.1, C-Cl in OB(O)C1CCSC(Cl)C1 326.7